**Reaction thermochemistry (computed, gas phase, 298.15 K, ±0.03 eV)**

reaction: type, heat of reaction (eV), ΔG (eV), log10 K
- NC(=O)CCCCS + ClCl → NC(=O)CCC(Cl)CS + Cl: chlorination of a saturated carbon, -1.354, -1.350, 22.8
- NC(=O)CCCCS + C → CCC(N)=O + CCCS: exchange of groups with methane, 0.154, -0.013, 0.2
- NC(=O)CCCCS + ClCl → NC(=O)CCCC(S)Cl + Cl: chlorination of a saturated carbon, -1.242, -1.249, 21.1
- NC(=O)CCCCS + C → CCCCC(N)=O + CS: exchange of groups with methane, 0.186, 0.048, -0.8
- NC(=O)CCCCS + O → N + O=C(O)CCCCS: hydrolysis of the C(=O)-N bond, 0.044, 0.022, -0.4
- NCCCCCBr → C=CCCCN + Br: loss of hydrogen bromide, 0.727, 0.285, -4.8
- NCCCCCBr + N → NCCCCCN + Br: exchange of bromine for amino, 0.263, 0.297, -5.0
- NCCCCCBr + C → CBr + CCCCCN: exchange of groups with methane, 0.193, 0.136, -2.3
- NCCCCCBr + Cl → NCCCCCCl + Br: exchange of bromine for chlorine, 0.093, 0.103, -1.7
- NCCCCCBr + ClCl → NCCCCC(Cl)Br + Cl: chlorination of a saturated carbon, -1.171, -1.120, 18.9
- NCCCCCBr + ClCl → NCCC(Cl)CCBr + Cl: chlorination of a saturated carbon, -1.394, -1.351, 22.8
- NCCCCCBr + C → CCCBr + CCCN: exchange of groups with methane, 0.107, 0.029, -0.5
- NCCCCCC(F)(F)F + ClCl → NCC(Cl)CCCC(F)(F)F + Cl: chlorination of a saturated carbon, -1.389, -1.354, 22.9
- NCCCCCC(F)(F)F + C → CCCCC(F)(F)F + CCN: exchange of groups with methane, 0.102, -0.006, 0.1
- NCCCCCC(F)(F)F + C → CC(F)(F)F + CCCCCN: exchange of groups with methane, 0.094, 0.008, -0.1
- NCCCCCC(F)(F)F + ClCl → NCCCCC(Cl)C(F)(F)F + Cl: chlorination of a saturated carbon, -1.096, -1.057, 17.9
- NCCCCCC1CC1 + ClCl → NC(Cl)CCCCC1CC1 + Cl: chlorination of a saturated carbon, -1.572, -1.519, 25.7
- NCCCCCC1CC1 + ClCl → NCCCCC(Cl)C1CC1 + Cl: chlorination of a saturated carbon, -1.395, -1.364, 23.1
- NCCCCCC1CC1 + [H][H] → CCCCCCCCN: opening of the three-membered ring with hydrogen, -1.533, -1.204, 20.3
- NCCCCCC1CC1 + [H][H] → CC(C)CCCCCN: opening of the three-membered ring with hydrogen, -1.618, -1.273, 21.5
- NCCCCCC1CC1 + C → CC1CC1 + CCCCCN: exchange of groups with methane, 0.129, 0.042, -0.7
- NCCCCCC1CC1 + C → CCCCC1CC1 + CCN: exchange of groups with methane, 0.112, 0.028, -0.5
- NCCCCCC=O + ClCl → NC(Cl)CCCCC=O + Cl: chlorination of a saturated carbon, -1.607, -1.571, 26.6
- NCCCCCC=O + ClCl → NCC(Cl)CCCC=O + Cl: chlorination of a saturated carbon, -1.409, -1.355, 22.9
- NCCCCCC=O + NO → NCCCCCC=NO + O: oxime formation, -0.549, -0.508, 8.6
- NCCCCCC=O + O → NCCCCCC(O)O: hydration of the carbonyl group, -0.279, 0.251, -4.2
- NCCCCCC=O + CN → CN=CCCCCCN + O: imine formation with methylamine, -0.188, -0.119, 2.0
- NCCCCCC=O + C → CCCCCC=O + CN: exchange of groups with methane, 0.185, 0.092, -1.6
- NCCCCCC=O + OO → NCCCCCC(=O)O + O: oxidation of the C(=O)-H group with hydrogen peroxide, -3.860, -3.811, 64.4
- NCCCCCC=O + C → CCC=O + CCCCN: exchange of groups with methane, 0.103, 0.000, -0.0
- NCCCCCCN + C → CCCCCN + CCN: exchange of groups with methane, 0.111, 0.014, -0.2
- NCCCCCCN + ClCl → NCCCC(Cl)CCN + Cl: chlorination of a saturated carbon, -1.443, -1.393, 23.6
- NCCCCCCN + ClCl → NCCCCC(Cl)CN + Cl: chlorination of a saturated carbon, -1.430, -1.404, 23.7
- NCCCCCCN + C → CCCCN + CCCN: exchange of groups with methane, 0.114, 0.016, -0.3
- NCCCCCCc1ccccc1 + ClCl → NCCCC(Cl)CCc1ccccc1 + Cl: chlorination of a saturated carbon, -1.448, -1.379, 23.3
- NCCCCCCc1ccccc1 + O[N+](=O)[O-] → NCCCCCCc1cccc([N+](=O)[O-])c1 + O: nitration of the aromatic ring with nitric acid, -1.367, -1.254, 21.2
- NCCCCCCc1ccccc1 + ClCl → NCCCCCCc1ccc(Cl)cc1 + Cl: chlorination of the aromatic ring, -1.286, -1.259, 21.3
- NCCCCCCc1ccccc1 + O[N+](=O)[O-] → NCCCCCCc1ccccc1[N+](=O)[O-] + O: nitration of the aromatic ring with nitric acid, -1.245, -1.135, 19.2
- NCCCCCCc1ccccc1 + C → CCCCCCN + Cc1ccccc1: exchange of groups with methane, 0.129, -0.025, 0.4
- NCCCCCCc1ccccc1 + C → CCCCCN + CCc1ccccc1: exchange of groups with methane, 0.122, -0.015, 0.3
- NCCCCCCc1ccccc1 + ClCl → NCCC(Cl)CCCc1ccccc1 + Cl: chlorination of a saturated carbon, -1.441, -1.393, 23.5
- NCCCCCCc1ccccc1 + ClCl → NCCCCCCc1ccccc1Cl + Cl: chlorination of the aromatic ring, -1.306, -1.269, 21.4
- NCCCCCN[N+](=O)[O-] + C → CCCCN[N+](=O)[O-] + CCN: exchange of groups with methane, 0.169, 0.017, -0.3
- NCCCCCN[N+](=O)[O-] + ClCl → NCC(Cl)CCCN[N+](=O)[O-] + Cl: chlorination of a saturated carbon, -1.301, -1.309, 22.1
- NCCCCCN[N+](=O)[O-] + C → CCCN + CCCN[N+](=O)[O-]: exchange of groups with methane, 0.169, 0.017, -0.3
- NCCCCCN[N+](=O)[O-] + ClCl → NCCCC(Cl)CN[N+](=O)[O-] + Cl: chlorination of a saturated carbon, -1.306, -1.331, 22.5
- NCCCCCP(=O)(O)O + ClCl → NCC(Cl)CCCP(=O)(O)O + Cl: chlorination of a saturated carbon, -1.131, -1.224, 20.7
- NCCCCCP(=O)(O)O + C → CCCN + CCCP(=O)(O)O: exchange of groups with methane, 0.370, 0.126, -2.1
- NCCCCCP(=O)(O)O + C → CCCCP(=O)(O)O + CCN: exchange of groups with methane, 0.383, 0.168, -2.8
- NCCCCCP(=O)(O)O + ClCl → NC(Cl)CCCCP(=O)(O)O + Cl: chlorination of a saturated carbon, -1.396, -1.361, 23.0
- NCCCCC[N+](=O)[O-] + 3 [H][H] → NCCCCCN + 2 O: reduction of the nitro group with hydrogen, -4.406, -4.264, 72.1
- NCCCCC[N+](=O)[O-] + C → CCCN + CCC[N+](=O)[O-]: exchange of groups with methane, 0.116, 0.018, -0.3
- NCCCCC[N+](=O)[O-] + C → CCCCC[N+](=O)[O-] + CN: exchange of groups with methane, 0.188, 0.093, -1.6
- NCCCCC[N+](=O)[O-] + ClCl → NCCCC(Cl)C[N+](=O)[O-] + Cl: chlorination of a saturated carbon, -1.276, -1.245, 21.0
- NCCCCC[N+](=O)[O-] + ClCl → NCCCCC(Cl)[N+](=O)[O-] + Cl: chlorination of a saturated carbon, -1.099, -1.069, 18.1
- NCCCCN[N+](=O)[O-] + C → CCCN[N+](=O)[O-] + CCN: exchange of groups with methane, 0.279, 0.135, -2.3
- NCCCCN[N+](=O)[O-] + C → CCCCN + CN[N+](=O)[O-]: exchange of groups with methane, 0.376, 0.221, -3.7
- NCCCCN[N+](=O)[O-] + ClCl → NC(Cl)CCCN[N+](=O)[O-] + Cl: chlorination of a saturated carbon, -1.420, -1.411, 23.8
- NCCCCN[N+](=O)[O-] + ClCl → NCCCC(Cl)N[N+](=O)[O-] + Cl: chlorination of a saturated carbon, -1.266, -1.243, 21.0
- O=C(CCCCCl)OO → C=CCCC(=O)OO + Cl: loss of hydrogen chloride, 0.647, 0.167, -2.8
- O=C(CCCCCl)OO + CSC → O=C(O)CCCCCl + CS(C)=O: oxidation of dimethyl sulfide by the hydroperoxide, -2.079, -2.091, 35.3
- O=C(CCCCCl)OO + ClCl → O=C(CC(Cl)CCCl)OO + Cl: chlorination of a saturated carbon, -1.273, -1.242, 21.0
- O=C(CCCCCl)OO + O → O=C(CCCCO)OO + Cl: exchange of chlorine for hydroxyl, 0.260, 0.311, -5.3
- O=C(CCCCCl)OO + C → CCCC(=O)OO + CCCl: exchange of groups with methane, 0.110, 0.000, -0.0
- O=C(CCCCCl)OO + [H][H] → O=C(O)CCCCCl + O: reduction of the hydroperoxide with hydrogen, -3.402, -3.526, 59.6
- O=C(CCCCCl)OO + C → CCC(=O)OO + CCCCl: exchange of groups with methane, 0.118, -0.002, 0.0
- O=C(CCCCCl)OO + ClCl → O=C(CCC(Cl)CCl)OO + Cl: chlorination of a saturated carbon, -1.271, -1.254, 21.2